Computed forces (±9 kJ/mol/nm), one bond to hydrogen stretched or pressed. Atoms in the order of the SMILES, hydrogens last

molecule	bond	relaxed length (nm)	length (nm)	force on H, away from its neighbour (kJ/mol/nm)	energy above the relaxed shape (kJ/mol)
C=C[C@H](OC(F)(F)F)S/C=C/CCO	C1–H15	0.1079	0.1295	-4083	53.8
CS(=O)(=O)[C@H](O)/C=C/C(F)(F)F	C8–H19	0.1079	0.1187	-2731	16.2
NC(=O)C(O)(O)C[SiH3]	O5–H11	0.0969	0.1163	-4559	55.3
CC(=O)CCC(=S)C1CCC1	C11–H24	0.1087	0.1000	3614	14.5